Computed positions (Å), molecules relaxed and distorted. Atoms in the order of the SMILES, hydrogens last

## C[S@@](=O)C(=O)/C=C\[C@H](O)[S@](C)=O

1.40 eV higher:
atom x y z
C1 -2.47 -2.33 -1.49
S2 -2.29 -0.67 -2.18
O3 -3.53 0.08 -1.88
C4 -1.01 -0.19 -0.94
O5 0.05 -0.78 -0.95
C6 -1.39 0.92 -0.07
C7 -0.60 1.33 0.95
C8 0.72 0.75 1.31
O9 1.19 1.21 2.53
S10 1.87 1.06 -0.11
C11 3.09 -0.11 0.25
O12 2.63 2.43 0.76
H13 -2.86 -2.25 -0.48
H14 -1.50 -2.82 -1.51
H15 -3.18 -2.85 -2.12
H16 -2.35 1.38 -0.26
H17 -0.93 2.14 1.58
H18 0.71 -0.34 1.29
H19 1.81 1.94 2.32
H20 2.60 -0.99 -0.17
H21 3.29 -0.23 1.31
H22 4.00 0.12 -0.29

Relaxed:
atom x y z
C1 -2.47 -2.33 -1.49
S2 -2.29 -0.67 -2.18
O3 -3.53 0.08 -1.88
C4 -1.01 -0.19 -0.94
O5 0.05 -0.78 -0.95
C6 -1.39 0.92 -0.07
C7 -0.60 1.33 0.95
C8 0.72 0.75 1.31
O9 1.19 1.21 2.53
S10 2.00 1.29 0.03
C11 3.09 -0.11 0.25
O12 2.63 2.43 0.76
H13 -2.86 -2.25 -0.48
H14 -1.50 -2.82 -1.51
H15 -3.18 -2.85 -2.12
H16 -2.35 1.38 -0.26
H17 -0.93 2.14 1.58
H18 0.71 -0.34 1.29
H19 1.81 1.94 2.32
H20 2.60 -0.99 -0.17
H21 3.29 -0.23 1.31
H22 4.00 0.12 -0.29

## COC(=O)[C@H]1C[C@H]1/C=C/Cl

Relaxed:
atom x y z
C1 -1.46 1.39 2.38
O2 -0.90 0.15 1.93
C3 -0.85 0.01 0.60
O4 -1.24 0.85 -0.17
C5 -0.23 -1.28 0.21
C6 -0.26 -1.64 -1.24
C7 1.05 -1.23 -0.64
C8 1.74 0.04 -0.95
C9 1.33 0.93 -1.84
Cl10 2.19 2.40 -2.12
H11 -1.41 1.35 3.46
H12 -0.88 2.22 1.99
H13 -2.49 1.48 2.04
H14 -0.27 -2.05 0.96
H15 -0.77 -0.94 -1.88
H16 -0.39 -2.68 -1.49
H17 1.72 -2.04 -0.40
H18 2.64 0.24 -0.38
H19 0.45 0.82 -2.45

11.74 eV higher:
atom x y z
C1 -1.37 1.43 2.55
O2 -0.92 0.25 1.87
C3 -0.86 0.11 0.75
O4 -0.99 0.78 -0.17
C5 -0.17 -1.18 0.09
C6 -0.26 -1.81 -1.28
C7 1.28 -1.29 -0.49
C8 1.83 0.04 -0.86
C9 1.09 0.90 -1.90
Cl10 2.33 2.57 -2.20
H11 -1.45 1.55 3.57
H12 -0.86 2.40 2.05
H13 -2.66 1.58 2.14
H14 -0.38 -2.09 0.99
H15 -0.83 -0.90 -1.90
H16 -0.43 -2.57 -1.56
H17 1.68 -2.16 -0.52
H18 2.68 0.26 -0.28
H19 0.34 0.91 -2.37

## NC(=O)CC(=O)CO

2.62 eV higher:
atom x y z
N1 1.08 -1.61 -1.55
C2 0.08 -1.88 -0.57
O3 -0.63 -2.64 -0.61
C4 -0.03 -0.82 0.64
C5 0.11 0.62 0.19
O6 0.90 1.06 -0.53
C7 -0.90 1.62 0.80
O8 -0.57 2.92 0.57
H9 1.39 -0.70 -1.51
H10 0.98 -2.21 -2.23
H11 0.83 -1.09 1.26
H12 -0.92 -1.06 1.14
H13 -0.77 1.43 1.88
H14 -1.89 1.26 0.45
H15 0.17 2.97 -0.19

Relaxed:
atom x y z
N1 1.00 -1.57 -1.51
C2 0.05 -1.81 -0.58
O3 -0.69 -2.77 -0.60
C4 -0.01 -0.82 0.58
C5 0.13 0.64 0.23
O6 0.98 1.06 -0.54
C7 -0.83 1.60 0.88
O8 -0.54 2.92 0.56
H9 1.45 -0.67 -1.53
H10 1.01 -2.17 -2.32
H11 0.82 -1.06 1.25
H12 -0.94 -1.00 1.12
H13 -0.78 1.44 1.96
H14 -1.84 1.32 0.57
H15 0.19 2.89 -0.08

## COC/C=C/C(=O)OCCOC

2.16 eV higher:
atom x y z
C1 -4.68 -1.45 -1.03
O2 -3.35 -1.24 -0.64
C3 -2.82 -2.38 0.03
C4 -1.46 -2.15 0.51
C5 -0.78 -0.97 0.28
C6 0.58 -0.85 0.91
O7 1.16 -1.75 1.37
O8 1.11 0.30 0.55
C9 2.50 0.51 1.06
C10 2.83 1.83 0.70
O11 3.04 1.99 -0.74
C12 3.41 3.28 -1.19
H13 -5.07 -0.42 -1.53
H14 -4.74 -2.16 -1.89
H15 -5.29 -1.53 -0.30
H16 -3.47 -2.63 0.86
H17 -2.93 -3.14 -0.69
H18 -0.95 -2.94 0.99
H19 -1.18 -0.16 -0.14
H20 3.16 -0.24 0.59
H21 2.55 0.30 2.08
H22 2.13 2.66 0.99
H23 3.87 2.22 1.19
H24 2.75 4.03 -0.94
H25 3.54 3.20 -2.24
H26 4.35 3.61 -0.60

Relaxed:
atom x y z
C1 -4.67 -1.36 -1.09
O2 -3.36 -1.17 -0.62
C3 -2.86 -2.33 -0.01
C4 -1.47 -2.12 0.47
C5 -0.78 -0.99 0.31
C6 0.60 -0.89 0.83
O7 1.20 -1.76 1.41
O8 1.12 0.32 0.57
C9 2.46 0.51 1.04
C10 2.88 1.90 0.66
O11 3.06 1.97 -0.73
C12 3.41 3.27 -1.15
H13 -4.99 -0.43 -1.55
H14 -4.72 -2.16 -1.83
H15 -5.35 -1.60 -0.26
H16 -3.49 -2.62 0.84
H17 -2.88 -3.18 -0.71
H18 -1.00 -2.95 0.99
H19 -1.20 -0.13 -0.20
H20 3.11 -0.23 0.57
H21 2.49 0.38 2.12
H22 2.11 2.62 0.98
H23 3.81 2.15 1.18
H24 2.62 3.98 -0.90
H25 3.54 3.24 -2.23
H26 4.34 3.59 -0.68

## C=CCC[C@H](O)OC(C)=O

Relaxed:
atom x y z
C1 -0.16 -0.06 -4.21
C2 -0.76 0.35 -3.09
C3 -0.04 0.79 -1.86
C4 -0.35 -0.12 -0.67
C5 0.29 0.38 0.60
O6 1.66 0.37 0.47
O7 -0.14 -0.52 1.65
C8 0.27 -0.17 2.88
C9 -0.23 -1.12 3.92
O10 0.96 0.80 3.10
H11 -0.74 -0.37 -5.07
H12 0.91 -0.08 -4.29
H13 -1.85 0.35 -3.05
H14 -0.34 1.81 -1.61
H15 1.03 0.80 -2.04
H16 0.02 -1.13 -0.86
H17 -1.42 -0.19 -0.51
H18 -0.07 1.38 0.87
H19 2.02 0.81 1.25
H20 0.08 -0.78 4.90
H21 0.18 -2.11 3.72
H22 -1.31 -1.20 3.87

0.40 eV higher:
atom x y z
C1 -0.18 -0.04 -4.19
C2 -0.76 0.29 -3.09
C3 -0.06 0.79 -1.86
C4 -0.31 -0.13 -0.68
C5 0.30 0.39 0.59
O6 1.66 0.39 0.43
O7 -0.15 -0.57 1.66
C8 0.27 -0.17 2.87
C9 -0.22 -1.10 3.90
O10 0.98 0.80 3.11
H11 -0.76 -0.37 -5.07
H12 0.92 -0.10 -4.27
H13 -1.83 0.36 -3.03
H14 -0.34 1.81 -1.59
H15 1.02 0.81 -2.05
H16 0.04 -1.12 -0.84
H17 -1.39 -0.19 -0.51
H18 -0.08 1.36 0.88
H19 2.02 0.85 1.26
H20 0.08 -0.80 4.87
H21 0.21 -2.12 3.72
H22 -1.27 -1.19 3.87

## Nc1ccc(-c2nccc(-c3cccs3)n2)cc1

Relaxed:
atom x y z
N1 5.59 0.32 -0.01
C2 4.21 0.48 -0.08
C3 3.66 1.67 -0.57
C4 2.29 1.81 -0.68
C5 1.43 0.77 -0.32
C6 -0.03 0.93 -0.44
N7 -0.50 2.07 -0.97
C8 -1.82 2.18 -1.07
C9 -2.70 1.19 -0.66
C10 -2.12 0.03 -0.12
C11 -2.91 -1.09 0.36
C12 -4.28 -1.25 0.38
C13 -4.68 -2.49 0.93
C14 -3.60 -3.25 1.32
S15 -2.12 -2.47 1.02
N16 -0.79 -0.09 -0.01
C17 1.98 -0.42 0.16
C18 3.35 -0.56 0.28
H19 6.11 1.17 0.06
H20 5.90 -0.37 0.65
H21 4.31 2.48 -0.85
H22 1.86 2.73 -1.06
H23 -2.20 3.10 -1.49
H24 -3.76 1.30 -0.75
H25 -4.97 -0.51 0.01
H26 -5.70 -2.81 1.04
H27 -3.62 -4.23 1.77
H28 1.32 -1.22 0.45
H29 3.77 -1.49 0.65

0.84 eV higher:
atom x y z
N1 5.62 0.30 0.00
C2 4.16 0.46 -0.07
C3 3.68 1.69 -0.56
C4 2.33 1.78 -0.73
C5 1.46 0.79 -0.30
C6 -0.05 0.93 -0.44
N7 -0.50 2.06 -0.97
C8 -1.82 2.20 -1.05
C9 -2.66 1.19 -0.64
C10 -2.14 0.00 -0.13
C11 -2.90 -1.08 0.38
C12 -4.28 -1.24 0.36
C13 -4.66 -2.51 0.91
C14 -3.62 -3.23 1.36
S15 -2.11 -2.48 1.00
N16 -0.80 -0.07 -0.01
C17 1.99 -0.42 0.14
C18 3.39 -0.62 0.31
H19 6.12 1.17 0.03
H20 5.92 -0.37 0.66
H21 4.33 2.48 -0.87
H22 1.85 2.75 -1.08
H23 -2.19 3.13 -1.50
H24 -3.75 1.28 -0.72
H25 -4.98 -0.53 0.01
H26 -5.73 -2.82 1.05
H27 -3.63 -4.22 1.77
H28 1.31 -1.24 0.47
H29 3.74 -1.49 0.65